Distorted molecules, computed positions (bohr) and forces (hartree/bohr, ±0.00018). Atoms in the order of the SMILES, hydrogens last

O=Cc1cccc(C[SiH3])c1:

Energy above the relaxed shape: 0.3665 hartree

20
positions, forces
O -6.643 1.029 -2.144 0.0757 0.0854 0.0411
C -5.095 2.920 -1.010 -0.1195 -0.1512 -0.0668
C -2.796 2.048 0.003 0.0266 -0.0451 -0.0291
C -1.614 3.771 1.446 -0.1842 0.0735 -0.0470
C 0.293 3.108 2.642 0.2535 -0.0065 0.1068
C 1.721 0.866 2.098 -0.0453 0.0486 0.0180
C 0.453 -0.934 0.621 0.4060 -0.1361 0.2057
C 1.583 -3.882 0.341 0.1525 0.1831 0.0542
Si 3.420 -3.137 -2.449 0.1645 -0.0949 0.1443
C -1.407 -0.714 -0.347 -0.4923 0.1585 -0.2244
H -6.445 4.399 -0.655 0.0209 0.0249 0.0076
H -2.951 5.433 1.941 0.0380 -0.0171 -0.0087
H 1.525 4.761 3.693 -0.0349 -0.0473 -0.0161
H 3.501 0.617 2.958 0.0156 -0.0069 0.0061
H 0.232 -4.915 -0.067 -0.1253 -0.1115 -0.0194
H 3.109 -4.022 1.846 -0.0331 -0.0182 -0.0117
H 5.855 -1.509 -2.169 -0.0254 -0.0063 0.0047
H 2.363 -2.718 -4.356 -0.1108 0.0522 -0.1804
H 4.617 -5.877 -3.053 -0.0067 0.0274 0.0023
H -2.801 -1.670 -1.594 0.0241 -0.0123 0.0129

C#CCCC(=O)O[C@H](C=C)CC#C:

Energy above the relaxed shape: 0.0150 hartree

25
positions, forces
C -5.776 1.563 -8.868 0.0954 0.0044 0.0723
C -3.957 1.674 -7.430 -0.0269 0.0006 -0.0277
C -1.718 1.787 -5.804 0.0050 -0.0151 -0.0001
C -2.198 0.442 -3.309 -0.0113 -0.0208 0.0064
C 0.045 0.530 -1.590 0.0129 -0.0044 -0.0098
O 2.011 1.533 -2.146 0.0017 0.0030 0.0042
O -0.320 -0.749 0.573 -0.0249 0.0009 -0.0136
C 1.663 -0.856 2.284 0.0313 0.0103 0.0152
C 1.356 -3.047 3.968 0.0007 -0.0282 0.0274
C -0.523 -4.733 3.853 -0.0150 0.0102 -0.0189
C 1.820 1.620 3.777 0.0100 -0.0051 0.0322
C 3.987 1.694 5.601 -0.0316 -0.0037 -0.0340
C 5.796 1.697 6.947 0.0249 -0.0014 0.0203
H -7.331 1.527 -9.883 -0.0633 -0.0022 -0.0437
H -0.091 0.845 -6.711 -0.0080 0.0067 0.0004
H -1.153 3.707 -5.397 -0.0001 0.0058 -0.0031
H -3.756 1.280 -2.274 -0.0057 0.0027 -0.0003
H -2.756 -1.588 -3.585 0.0063 0.0181 0.0011
H 3.467 -1.033 1.313 0.0006 -0.0007 -0.0064
H 2.786 -3.345 5.495 -0.0109 0.0097 -0.0183
H -2.032 -4.531 2.387 0.0156 -0.0042 0.0164
H -0.669 -6.279 5.179 0.0014 0.0007 -0.0012
H 0.113 1.871 4.897 -0.0041 -0.0009 -0.0025
H 1.989 3.170 2.509 0.0020 0.0125 -0.0119
H 7.398 1.654 8.185 -0.0061 0.0013 -0.0044

FC(F)c1ccon1:

Energy above the relaxed shape: 0.0093 hartree

11
positions, forces
F -2.018 3.870 -1.507 -0.0092 -0.0002 -0.0022
C 0.069 3.196 -0.244 0.0501 0.0214 -0.0222
F -0.100 4.115 2.113 -0.0052 0.0047 0.0106
C 0.439 0.456 -0.184 -0.0003 -0.0428 -0.0081
C -1.297 -1.480 0.759 0.0279 0.0275 -0.0160
C -0.075 -3.626 0.215 0.0112 -0.0147 0.0016
O 2.197 -3.089 -0.882 -0.0032 -0.0335 -0.0032
N 2.513 -0.589 -1.228 -0.0388 0.0278 0.0250
H 1.807 4.082 -1.203 -0.0276 -0.0091 0.0133
H -3.077 -1.205 1.612 -0.0125 0.0017 0.0063
H -0.526 -5.634 0.548 0.0077 0.0174 -0.0051